Bond lengths and angles, calculated (gas phase, atoms numbered as in the SMILES, hydrogens last)

C[Si](C)(C)C[C@@H](N)c1ccc(Cl)cc1:

bond: length (Å)
C1-Si2: 1.870
Si2-C3: 1.871
Si2-C4: 1.868
Si2-C5: 1.885
C5-C6: 1.530
C6-N7: 1.467
C6-C8: 1.510
C8:C9: 1.396
C9:C10: 1.387
C10:C11: 1.391
C11-Cl12: 1.732
C11:C13: 1.386
C13:C14: 1.393
C14:C8: 1.391

angle: value (degrees)
C1-Si2-C3: 109.2
C1-Si2-C4: 108.9
C1-Si2-C5: 106.8
C3-Si2-C4: 110.0
C3-Si2-C5: 109.9
C4-Si2-C5: 111.9
Si2-C5-C6: 118.2
C5-C6-N7: 108.7
C5-C6-C8: 111.8
N7-C6-C8: 108.8
C6-C8-C9: 120.2
C6-C8-C14: 121.0
C9-C8-C14: 118.7
C8-C9-C10: 120.9

NC[C@@H]1CC[C@H]1C(=O)O:

bond: length (Å)
N1-C2: 1.472
C2-C3: 1.509
C3-C4: 1.544
C4-C5: 1.547
C5-C6: 1.536
C6-C7: 1.506
C7=O8: 1.202
C7-O9: 1.341
C6-C3: 1.551

angle: value (degrees)
N1-C2-C3: 109.2
C2-C3-C4: 119.7
C2-C3-C6: 117.1
C4-C3-C6: 87.9
C3-C4-C5: 88.6
C4-C5-C6: 88.3
C5-C6-C7: 119.0
C5-C6-C3: 88.7
C7-C6-C3: 118.8
C6-C7-O8: 123.6
C6-C7-O9: 114.8
O8-C7-O9: 121.6

C#CC[C@@H](C[N+](=O)[O-])N=O:

bond: length (Å)
C1#C2: 1.205
C2-C3: 1.460
C3-C4: 1.523
C4-C5: 1.512
C5-N6: 1.497
N6=O7: 1.222
N6-O8: 1.217
C4-N9: 1.504
N9=O10: 1.200

angle: value (degrees)
C1-C2-C3: 177.6
C2-C3-C4: 110.8
C3-C4-C5: 116.1
C3-C4-N9: 114.2
C5-C4-N9: 108.2
C4-C5-N6: 112.7
C5-N6-O7: 117.5
C5-N6-O8: 116.8
O7-N6-O8: 125.7
C4-N9-O10: 114.0

CS[C@@H]1CC[C@@H](F)SC1:

bond: length (Å)
C1-S2: 1.800
S2-C3: 1.814
C3-C4: 1.526
C4-C5: 1.527
C5-C6: 1.508
C6-F7: 1.380
C6-S8: 1.813
S8-C9: 1.811
C9-C3: 1.522

angle: value (degrees)
C1-S2-C3: 100.4
S2-C3-C4: 107.2
S2-C3-C9: 111.3
C4-C3-C9: 111.2
C3-C4-C5: 113.0
C4-C5-C6: 112.2
C5-C6-F7: 109.6
C5-C6-S8: 112.5
F7-C6-S8: 106.6
C6-S8-C9: 95.9
S8-C9-C3: 112.3